# Conformers of C=CCC[C@@H](N)O, calculated (gas phase, atoms numbered as in the SMILES, hydrogens last, ±0.004 eV)

conformer	shape	relative energy (eV)
1	C1-C2-C3-C4 -121°; C2-C3-C4-C5 67°; C3-C4-C5-N6 169°; C4-C5-N6-H16 62°; C4-C5-O7-H18 57°	0.000
2	C1-C2-C3-C4 -117°; C2-C3-C4-C5 68°; C3-C4-C5-N6 66°; C4-C5-N6-H16 64°; C4-C5-O7-H18 60°	0.029
3	C1-C2-C3-C4 115°; C2-C3-C4-C5 -67°; C3-C4-C5-N6 175°; C4-C5-N6-H16 56°; C4-C5-O7-H18 -57°	0.031
4	C1-C2-C3-C4 117°; C2-C3-C4-C5 176°; C3-C4-C5-N6 64°; C4-C5-N6-H16 63°; C4-C5-O7-H18 56°	0.037
5	C1-C2-C3-C4 0°; C2-C3-C4-C5 179°; C3-C4-C5-N6 65°; C4-C5-N6-H16 64°; C4-C5-O7-H18 55°	0.039